# Reaction energies (calculated, isolated molecules, 298.15 K, machine-learned potential, ±3 kJ/mol)

reaction: heat of reaction (kJ/mol)
NC(=O)C1COC(CO)C1 + methane (C) = CC1CC(C(N)=O)CO1 + methanol (CO): 28.3
NC(=O)C1COC(CO)C1 + chlorine (ClCl) = NC(=O)C1(Cl)COC(CO)C1 + hydrogen chloride (Cl): -123.6
NC(=O)C1COC(CO)C1 = NC(=O)C1COC(C=O)C1 + hydrogen ([H][H]): 90.6
NC(=O)C1COC(CO)C1 + chlorine (ClCl) = NC(=O)C1CC(CO)OC1Cl + hydrogen chloride (Cl): -136.9
NC(=O)C1COC(CO)C1 + methane (C) = CC1COC(CO)C1 + formamide (NC=O): 38.1
NC(=O)C1COC(CO)C1 = C=C1CC(C(N)=O)CO1 + water (O): 24.8
NC(=O)C1COC(CO)C1 + water (O) = ammonia (N) + O=C(O)C1COC(CO)C1: 10.0
O=CC=CS + hydrogen chloride (Cl) = O=CCC(S)Cl: -29.6
O=CC=CS + methane (C) = formaldehyde (C=O) + CC=CS: 60.6
O=CC=CS + methane (C) = C=CS + acetaldehyde (CC=O): 34.4
O=CC=CS + hydrogen bromide (Br) = O=CC(Br)CS: -46.7
O=CC=CS + bromine (BrBr) = O=CC(Br)C(S)Br: -71.5
O=CC=CS + hydrogen cyanide (C#N) = N#CC(O)C=CS: -31.8
O=CC=CS + hydrogen chloride (Cl) = O=CC(Cl)CS: -34.8
O=CC=CS + water (O) = OC(O)C=CS: -7.4
CS(=O)(=O)c1ccnc(N)n1 + nitric acid (O[N+](=O)[O-]) = CS(=O)(=O)c1nc(N)ncc1[N+](=O)[O-] + water (O): -79.5
CS(=O)(=O)c1ccnc(N)n1 + nitric acid (O[N+](=O)[O-]) = CS(=O)(=O)c1cc([N+](=O)[O-])nc(N)n1 + water (O): -105.9
CS(=O)(=O)c1ccnc(N)n1 + chlorine (ClCl) = Nc1nccc(S(=O)(=O)CCl)n1 + hydrogen chloride (Cl): -96.1
CS(=O)(=O)c1ccnc(N)n1 + chlorine (ClCl) = CS(=O)(=O)c1nc(N)ncc1Cl + hydrogen chloride (Cl): -96.0
CS(=O)(=O)c1ccnc(N)n1 + chlorine (ClCl) = CS(=O)(=O)c1cc(Cl)nc(N)n1 + hydrogen chloride (Cl): -126.9
COCC(F)Br = COC=CF + hydrogen bromide (Br): 71.2
COCC(F)Br + chlorine (ClCl) = COC(Cl)C(F)Br + hydrogen chloride (Cl): -130.5
COCC(F)Br + ammonia (N) = COCC(N)F + hydrogen bromide (Br): -24.6
COCC(F)Br + chlorine (ClCl) = FC(Br)COCCl + hydrogen chloride (Cl): -132.8
COCC(F)Br + hydrogen chloride (Cl) = COCC(F)Cl + hydrogen bromide (Br): 3.5
COCC(F)Br + methane (C) = CC(F)Br + dimethyl ether (COC): 12.5
COCC(F)Br + methane (C) = CCOC + FCBr: 24.7
Sc1ccc2ccc(Br)cc2n1 + chlorine (ClCl) = Sc1ccc2cc(Cl)c(Br)cc2n1 + hydrogen chloride (Cl): -111.4
Sc1ccc2ccc(Br)cc2n1 + chlorine (ClCl) = Sc1ccc2ccc(Br)c(Cl)c2n1 + hydrogen chloride (Cl): -106.8
Sc1ccc2ccc(Br)cc2n1 + hydrogen chloride (Cl) = Sc1ccc2ccc(Cl)cc2n1 + hydrogen bromide (Br): 4.4
Sc1ccc2ccc(Br)cc2n1 + nitric acid (O[N+](=O)[O-]) = O=[N+]([O-])c1cc(Br)cc2nc(S)ccc12 + water (O): -105.7
Sc1ccc2ccc(Br)cc2n1 + nitric acid (O[N+](=O)[O-]) = O=[N+]([O-])c1cc(S)nc2cc(Br)ccc12 + water (O): -100.4
NCCO[SiH2]O + chlorine (ClCl) = NCC(Cl)O[SiH2]O + hydrogen chloride (Cl): -137.3
NCCO[SiH2]O + methane (C) = CCO[SiH2]O + methylamine (CN): 35.3
NCCO[SiH2]O + chlorine (ClCl) = NC(Cl)CO[SiH2]O + hydrogen chloride (Cl): -141.9
NCCO[SiH2]O + methane (C) = ethylamine (CCN) + CO[SiH2]O: 41.1
C=Cc1ccc2ccc(CN)nc2c1 + hydrogen ([H][H]) = CCc1ccc2ccc(CN)nc2c1: -117.3
C=Cc1ccc2ccc(CN)nc2c1 + water (O) = CC(O)c1ccc2ccc(CN)nc2c1: -40.7
C=Cc1ccc2ccc(CN)nc2c1 + methane (C) = ethylene (C=C) + Cc1ccc2ccc(CN)nc2c1: 29.1
C=Cc1ccc2ccc(CN)nc2c1 + hydrogen chloride (Cl) = NCc1ccc2ccc(CCCl)cc2n1: -52.3
C=Cc1ccc2ccc(CN)nc2c1 + bromine (BrBr) = NCc1ccc2ccc(C(Br)CBr)cc2n1: -110.2
C=Cc1ccc2ccc(CN)nc2c1 + chlorine (ClCl) = C=Cc1ccc2ccc(C(N)Cl)nc2c1 + hydrogen chloride (Cl): -145.3
C=Cc1ccc2ccc(CN)nc2c1 + hydrogen bromide (Br) = CC(Br)c1ccc2ccc(CN)nc2c1: -68.3
C=Cc1ccc2ccc(CN)nc2c1 + methane (C) = C=Cc1ccc2ccc(C)nc2c1 + methylamine (CN): 18.6
[N-]=[N+]=Cc1ccc(C(N)=O)cc1 + water (O) = ammonia (N) + [N-]=[N+]=Cc1ccc(C(=O)O)cc1: -2.1
[N-]=[N+]=Cc1ccc(C(N)=O)cc1 + chlorine (ClCl) = [N-]=[N+]=Cc1ccc(C(N)=O)c(Cl)c1 + hydrogen chloride (Cl): -112.2
[N-]=[N+]=Cc1ccc(C(N)=O)cc1 + methane (C) = diazomethane (C=[N+]=[N-]) + Cc1ccc(C(N)=O)cc1: 31.1
[N-]=[N+]=Cc1ccc(C(N)=O)cc1 + methane (C) = Cc1ccc(C=[N+]=[N-])cc1 + formamide (NC=O): 37.0
[N-]=[N+]=Cc1ccc(C(N)=O)cc1 + nitric acid (O[N+](=O)[O-]) = [N-]=[N+]=Cc1ccc(C(N)=O)c([N+](=O)[O-])c1 + water (O): -100.5
[N-]=[N+]=Cc1ccc(C(N)=O)cc1 + chlorine (ClCl) = [N-]=[N+]=Cc1ccc(C(N)=O)cc1Cl + hydrogen chloride (Cl): -121.7
[N-]=[N+]=Cc1ccc(C(N)=O)cc1 + water (O) = NC(=O)c1ccc(CO)cc1 + nitrogen (N#N): -215.4
[N-]=[N+]=Cc1ccc(C(N)=O)cc1 + nitric acid (O[N+](=O)[O-]) = [N-]=[N+]=Cc1ccc(C(N)=O)cc1[N+](=O)[O-] + water (O): -117.0
N#Cc1ccc2ccoc2c1 + chlorine (ClCl) = N#Cc1cc2occc2cc1Cl + hydrogen chloride (Cl): -111.1
N#Cc1ccc2ccoc2c1 + chlorine (ClCl) = N#Cc1ccc2ccoc2c1Cl + hydrogen chloride (Cl): -107.6
N#Cc1ccc2ccoc2c1 + nitric acid (O[N+](=O)[O-]) = N#Cc1ccc2c([N+](=O)[O-])coc2c1 + water (O): -106.6
N#Cc1ccc2ccoc2c1 + methane (C) = hydrogen cyanide (C#N) + Cc1ccc2ccoc2c1: 38.7
N#Cc1ccc2ccoc2c1 + nitric acid (O[N+](=O)[O-]) = N#Cc1cc([N+](=O)[O-])c2ccoc2c1 + water (O): -116.3
N#Cc1ccc2ccoc2c1 + water (O) = NC(=O)c1ccc2ccoc2c1: -73.5
C=CC(Cl)CCC1CO1 + hydrogen bromide (Br) = ClC(CCBr)CCC1CO1: -74.9
C=CC(Cl)CCC1CO1 + chlorine (ClCl) = C=CC(Cl)CC(Cl)C1CO1 + hydrogen chloride (Cl): -123.6
C=CC(Cl)CCC1CO1 + hydrogen ([H][H]) = CCC(Cl)CCC1CO1: -130.8
C=CC(Cl)CCC1CO1 + methane (C) = ethylene (C=C) + CC(Cl)CCC1CO1: 16.9
C=CC(Cl)CCC1CO1 + water (O) = C=CC(O)CCC1CO1 + hydrogen chloride (Cl): 21.3
C=CC(Cl)CCC1CO1 + water (O) = OCCC(Cl)CCC1CO1: -37.8
C=CC(Cl)CCC1CO1 + water (O) = CC(O)C(Cl)CCC1CO1: -54.8
C=CC(Cl)CCC1CO1 + chlorine (ClCl) = C=CC(Cl)C(Cl)CC1CO1 + hydrogen chloride (Cl): -116.6
COc1ccncc1OC(C)=O + chlorine (ClCl) = COc1c(Cl)cncc1OC(C)=O + hydrogen chloride (Cl): -102.5
COc1ccncc1OC(C)=O + nitric acid (O[N+](=O)[O-]) = COc1c(OC(C)=O)cncc1[N+](=O)[O-] + water (O): -84.8
COc1ccncc1OC(C)=O + chlorine (ClCl) = COc1ccncc1OC(=O)CCl + hydrogen chloride (Cl): -95.1
COc1ccncc1OC(C)=O + chlorine (ClCl) = COc1ccnc(Cl)c1OC(C)=O + hydrogen chloride (Cl): -124.1
COc1ccncc1OC(C)=O + chlorine (ClCl) = CC(=O)Oc1cnccc1OCCl + hydrogen chloride (Cl): -119.5
COc1ccncc1OC(C)=O + methane (C) = ethane (CC) + COc1ccncc1OC=O: 43.8
COc1ccncc1OC(C)=O + nitric acid (O[N+](=O)[O-]) = COc1cc([N+](=O)[O-])ncc1OC(C)=O + water (O): -121.6
COc1ccncc1OC(C)=O + water (O) = acetic acid (CC(=O)O) + COc1ccncc1O: -14.5
COCc1cc[nH]c(=O)c1 + chlorine (ClCl) = COCc1cc(Cl)[nH]c(=O)c1 + hydrogen chloride (Cl): -116.9
COCc1cc[nH]c(=O)c1 + chlorine (ClCl) = O=c1cc(COCCl)cc[nH]1 + hydrogen chloride (Cl): -133.7
COCc1cc[nH]c(=O)c1 + chlorine (ClCl) = COCc1cc[nH]c(=O)c1Cl + hydrogen chloride (Cl): -116.2
COCc1cc[nH]c(=O)c1 + chlorine (ClCl) = COC(Cl)c1cc[nH]c(=O)c1 + hydrogen chloride (Cl): -136.7
COCc1cc[nH]c(=O)c1 + methane (C) = dimethyl ether (COC) + Cc1cc[nH]c(=O)c1: 16.3
COCc1cc[nH]c(=O)c1 + nitric acid (O[N+](=O)[O-]) = COCc1cc(=O)[nH]cc1[N+](=O)[O-] + water (O): -115.2
COCc1cc[nH]c(=O)c1 + nitric acid (O[N+](=O)[O-]) = COCc1cc[nH]c(=O)c1[N+](=O)[O-] + water (O): -97.2